## Bond strengths (computed, isolated molecules, 298.15 K, ±0.02 eV)

### O=C(O)c1nc2ccc(-c3ccccc3)cc2[nH]1

bond: radicals formed, bond dissociation enthalpy (eV)
N-H: O=C(O)C1=Nc2ccc(-c3ccccc3)cc2[N]1 + [H] (hydrogen atom), 4.591
C-C: O=[C]O + [c]1nc2ccc(-c3ccccc3)cc2[nH]1, 4.833
C-H: O=C(O)c1nc2ccc(-c3[c]cccc3)cc2[nH]1 + [H] (hydrogen atom), 4.876
C-H: O=C(O)c1nc2ccc(-c3c[c]ccc3)cc2[nH]1 + [H] (hydrogen atom), 4.888
C-O: O=[C]c1nc2ccc(-c3ccccc3)cc2[nH]1 + [OH] (hydroxyl radical), 4.897
C-H: O=C(O)c1nc2ccc(-c3cc[c]cc3)cc2[nH]1 + [H] (hydrogen atom), 4.904
C-H: O=C(O)c1nc2c[c]c(-c3ccccc3)cc2[nH]1 + [H] (hydrogen atom), 4.904
C-H: O=C(O)c1nc2ccc(-c3ccccc3)[c]c2[nH]1 + [H] (hydrogen atom), 4.951
O-H: [O]C(=O)c1nc2ccc(-c3ccccc3)cc2[nH]1 + [H] (hydrogen atom), 4.951
C-H: O=C(O)c1nc2[c]cc(-c3ccccc3)cc2[nH]1 + [H] (hydrogen atom), 4.979
C-C: O=C(O)c1nc2cc[c]cc2[nH]1 + [c]1ccccc1 (phenyl radical), 5.140

### O=Cc1ccc2cccc(Cl)c2c1

C-H: O=[C]c1ccc2cccc(Cl)c2c1 + [H] (hydrogen atom), 3.962
C-Cl: O=Cc1ccc2ccc[c]c2c1 + [Cl] (chlorine atom), 4.211
C-C: [CH]=O (formyl radical) + Clc1cccc2cc[c]cc12, 4.323
C-H: O=Cc1ccc2c[c]cc(Cl)c2c1 + [H] (hydrogen atom), 4.907
C-H: O=Cc1c[c]c2cccc(Cl)c2c1 + [H] (hydrogen atom), 4.913
C-H: O=Cc1ccc2[c]ccc(Cl)c2c1 + [H] (hydrogen atom), 4.941
C-H: O=Cc1[c]c2c(Cl)cccc2cc1 + [H] (hydrogen atom), 4.955
C-H: O=Cc1ccc2cc[c]c(Cl)c2c1 + [H] (hydrogen atom), 4.972
C-H: O=Cc1[c]cc2cccc(Cl)c2c1 + [H] (hydrogen atom), 4.981

### C=CC1CCN(N(C)C)C1

N-N: C=CC1CC[N]C1 + C[N]C, 2.332
C-N: C=CC1CCN([N]C)C1 + [CH3] (methyl radical), 2.697
C-H: C=C[C]1CCN(N(C)C)C1 + [H] (hydrogen atom), 3.563
C-H: C=CC1[CH]N(N(C)C)CC1 + [H] (hydrogen atom), 3.908
C-H: C=CC1C[CH]N(N(C)C)C1 + [H] (hydrogen atom), 3.919
C-H: [CH2]N(C)N1CCC(C=C)C1 + [H] (hydrogen atom), 4.035
C-H: C=CC1[CH]CN(N(C)C)C1 + [H] (hydrogen atom), 4.237
C-C: [CH]=C (vinyl radical) + CN(C)N1C[CH]CC1, 4.266
C-H: C=[C]C1CCN(N(C)C)C1 + [H] (hydrogen atom), 4.685
C-H: [CH]=CC1CCN(N(C)C)C1 + [H] (hydrogen atom), 4.826

### COc1ccc(C(O)C=CC=O)cc1

C-H: COc1ccc([C](O)C=CC=O)cc1 + [H] (hydrogen atom), 2.724
C-O: [CH3] (methyl radical) + [O]c1ccc(C(O)C=CC=O)cc1, 2.853
C-O: COc1ccc([CH]C=CC=O)cc1 + [OH] (hydroxyl radical), 3.143
C-C: COc1cc[c]cc1 + O=CC=C[CH]O, 3.170
C-C: COc1ccc([CH]O)cc1 + [CH]=CC=O, 3.826
C-H: COc1ccc(C(O)C=C[C]=O)cc1 + [H] (hydrogen atom), 3.919
C-H: [CH2]Oc1ccc(C(O)C=CC=O)cc1 + [H] (hydrogen atom), 4.246
C-C: [CH]=CC(O)c1ccc(OC)cc1 + [CH]=O (formyl radical), 4.269
C-O: C[O] (methoxy radical) + O=CC=CC(O)c1cc[c]cc1, 4.438
O-H: COc1ccc(C([O])C=CC=O)cc1 + [H] (hydrogen atom), 4.631
C-H: COc1ccc(C(O)[C]=CC=O)cc1 + [H] (hydrogen atom), 4.774
C-H: COc1ccc(C(O)C=[C]C=O)cc1 + [H] (hydrogen atom), 4.809
C-H: COc1c[c]c(C(O)C=CC=O)cc1 + [H] (hydrogen atom), 4.883
C-H: COc1[c]cc(C(O)C=CC=O)cc1 + [H] (hydrogen atom), 4.885

### Cc1ccc(C(C)C)cc1

C-C: C[CH]c1ccc(C)cc1 + [CH3] (methyl radical), 3.311
C-H: C[C](C)c1ccc(C)cc1 + [H] (hydrogen atom), 3.759
C-H: [CH2]c1ccc(C(C)C)cc1 + [H] (hydrogen atom), 3.872
C-C: Cc1cc[c]cc1 + C[CH]C (isopropyl radical), 4.370
C-H: [CH2]C(C)c1ccc(C)cc1 + [H] (hydrogen atom), 4.401
C-C: [CH3] (methyl radical) + CC(C)c1cc[c]cc1, 4.477
C-H: Cc1c[c]c(C(C)C)cc1 + [H] (hydrogen atom), 4.846
C-H: Cc1[c]cc(C(C)C)cc1 + [H] (hydrogen atom), 4.867

### CCCc1cccc(F)c1

C-C: [CH2]C (ethyl radical) + [CH2]c1cccc(F)c1, 3.339
C-H: CC[CH]c1cccc(F)c1 + [H] (hydrogen atom), 3.830
C-C: [CH3] (methyl radical) + [CH2]Cc1cccc(F)c1, 3.907
C-H: C[CH]Cc1cccc(F)c1 + [H] (hydrogen atom), 4.299
C-H: [CH2]CCc1cccc(F)c1 + [H] (hydrogen atom), 4.403
C-C: [CH2]CC + Fc1c[c]ccc1, 4.474
C-H: CCCc1c[c]cc(F)c1 + [H] (hydrogen atom), 4.892
C-H: CCCc1[c]ccc(F)c1 + [H] (hydrogen atom), 4.923
C-H: CCCc1[c]c(F)ccc1 + [H] (hydrogen atom), 4.989
C-H: CCCc1cc[c]c(F)c1 + [H] (hydrogen atom), 5.005
C-F: CCCc1c[c]ccc1 + [F] (fluorine atom), 5.489